Computed conformers of N#C[C@H](CCN)CCCl (isolated molecules, atoms numbered as in the SMILES, hydrogens last, ±0.4 kJ/mol)

| conformer | shape | energy above the lowest (kJ/mol) |
| --- | --- | --- |
| 1 | C2-C3-C4-C5 62°; C3-C4-C5-N6 179°; C4-C5-N6-H15 -175°; C2-C3-C7-C8 -59°; C3-C7-C8-Cl9 -64° | 0.0 |
| 2 | C2-C3-C4-C5 60°; C3-C4-C5-N6 179°; C4-C5-N6-H15 -71°; C2-C3-C7-C8 -59°; C3-C7-C8-Cl9 -64° | 0.3 |
| 3 | C2-C3-C4-C5 175°; C3-C4-C5-N6 -55°; C4-C5-N6-H15 78°; C2-C3-C7-C8 -63°; C3-C7-C8-Cl9 -66° | 2.0 |
| 4 | C2-C3-C4-C5 -63°; C3-C4-C5-N6 176°; C4-C5-N6-H15 -69°; C2-C3-C7-C8 -63°; C3-C7-C8-Cl9 -64° | 2.4 |
| 5 | C2-C3-C4-C5 57°; C3-C4-C5-N6 -84°; C4-C5-N6-H15 70°; C2-C3-C7-C8 -58°; C3-C7-C8-Cl9 -64° | 3.0 |